Bonds broken and formed, calculated (isolated molecules, 298.15 K, bond dissociation enthalpies in kJ/mol, ±2 kJ/mol):

O=C(O)CC(Cl)CCC(F)(F)F + C -> CCC(F)(F)F + CC(Cl)CC(=O)O; broken C-C in O=C(O)CC(Cl)CCC(F)(F)F 390, C-H in C 438; formed C-C in CCC(F)(F)F 393, C-H in CC(Cl)CC(=O)O 428; ΔH 828 - 821 = 7 kJ/mol